Calculated forces (±9 kJ/mol/nm), one bond to hydrogen stretched or pressed. Atoms in the order of the SMILES, hydrogens last

molecule                                     bond     relaxed length (nm)  length (nm)  force on H, away from its neighbour (kJ/mol/nm)  energy above the relaxed shape (kJ/mol)
COCC[C@@](N)(O)C(=O)O                        O10–H21  0.0978               0.1076       -2869                                            15.8
O=C(O)CCNC(=O)Cc1ccncc1                      C15–H27  0.1082               0.1191       -2688                                            16.1
CC(=O)COCC(F)(F)F                            C1–H12   0.1086               0.0955       6314                                             36.2
C#CCC(=C)CO/C=C\c1ccc(F)cc1                  C3–H18   0.1094               0.1006       3512                                             14.1
N#C[C@@](N)(CS)CCO                           C8–H17   0.1088               0.1198       -2540                                            15.3
C=C/C=C(/C(C)=O)C(=O)c1ccc([N+](=O)[O-])cc1  C1–H20   0.1082               0.1299       -4021                                            53.3